Deprotonation enthalpies, computed (gas phase, 298.15 K, ±0.7 kcal/mol)

O=S(=O)(c1ccccc1Cl)N(B(O)O)c1nnc(C#CBr)[nH]1:

ion formed,atom,deprotonation enthalpy (kcal/mol)
O=S(=O)(c1ccccc1Cl)N(B(O)O)c1nnc(C#CBr)[n-]1,N,319.8
O=S(=O)(c1ccccc1Cl)N(B([O-])O)c1nnc(C#CBr)[nH]1,O,337.5

O=S(=O)(c1ccccn1)C1CC1:

ion formed,atom,deprotonation enthalpy (kcal/mol)
O=S(=O)(c1ccccn1)[C-]1CC1,C,370.5

O=S(=O)(c1cccnc1)c1ccc[nH]1:

ion formed,atom,deprotonation enthalpy (kcal/mol)
O=S(=O)(c1cccnc1)c1ccc[n-]1,N,333.6

O=S(=O)(c1ccncn1)C12CCCCNC1c1ccccc1O2:

ion formed,atom,deprotonation enthalpy (kcal/mol)
O=S(=O)(c1ccncn1)C12CCCC[N-]C1c1ccccc1O2,N,370.4